Distorted molecules, computed positions (bohr) and forces (hartree/bohr, ±0.00018). Atoms in the order of the SMILES, hydrogens last

# NCCC(=O)C(=O)O

Energy above the relaxed shape: 0.0119 hartree

15
positions, forces
N -0.797 4.097 -0.105 0.0209 0.0150 0.0157
C 0.778 2.532 1.637 -0.0288 0.0167 0.0230
C 1.611 0.173 0.306 0.0004 -0.0042 0.0176
C -0.577 -1.503 -0.323 0.0709 -0.0322 -0.0159
O -2.730 -1.174 0.117 -0.0509 0.0117 0.0108
C 0.206 -4.089 -1.681 0.0053 0.0285 0.0024
O 2.329 -4.627 -2.306 -0.0152 0.0014 0.0069
O -1.833 -5.426 -2.136 0.0266 -0.0407 -0.0220
H -2.496 3.302 -0.232 -0.0140 -0.0038 -0.0011
H -1.045 5.909 0.607 0.0030 -0.0217 -0.0060
H 2.439 3.644 2.167 -0.0041 -0.0023 0.0005
H -0.337 2.033 3.485 0.0223 0.0065 -0.0308
H 2.975 -0.879 1.506 -0.0097 0.0006 -0.0078
H 2.619 0.607 -1.406 0.0034 0.0018 -0.0094
H -3.252 -4.601 -1.507 -0.0301 0.0228 0.0160

# O=CCSSCOC(F)(F)F

Energy above the relaxed shape: 0.2403 hartree

16
positions, forces
O 4.116 -1.955 -2.847 -0.0813 -0.0144 -0.0175
C 1.945 -2.265 -3.938 0.1511 0.0476 0.0294
C 0.247 -0.241 -4.224 0.0336 -0.0460 0.3006
S -2.707 -1.478 -3.039 -0.0507 -0.0085 -0.0128
S -2.665 -2.762 0.589 0.0396 0.0334 -0.0011
C -2.472 0.410 2.337 -0.0508 -0.1478 0.0695
O -0.779 2.201 2.233 -0.1090 0.0609 -0.1650
C 0.876 1.795 3.539 0.3572 0.0364 0.2507
F 3.227 3.434 3.112 -0.0680 -0.0166 -0.0145
F 0.501 2.600 6.206 -0.0153 -0.0222 -0.0503
F 2.272 -0.358 3.870 -0.0557 -0.0032 -0.0210
H 1.940 -3.671 -5.204 -0.0159 -0.0687 -0.0394
H -0.164 0.560 -5.646 -0.0483 0.1045 -0.2020
H 0.758 1.158 -2.443 -0.0040 -0.0219 -0.0577
H -2.851 -0.337 4.396 0.0153 0.0176 -0.0341
H -4.083 1.087 1.823 -0.0978 0.0490 -0.0348